Reaction enthalpies from bond strengths (computed, gas phase, 298.15 K, bond dissociation enthalpies in kJ/mol, from a machine-learned potential, ±2 kJ/mol)

CC(N)C(=O)OCCO + ClCl → CCl + NC(Cl)C(=O)OCCO: ΔH -87.9 kJ/mol
  broken: C-C in CC(N)C(=O)OCCO 297.6, Cl-Cl in ClCl 242.0
  formed: C-Cl in CCl 349.7, C-Cl in NC(Cl)C(=O)OCCO 277.8